**Electron affinities of radicals, calculated (isolated molecules, 298.15 K, ±1.9 kJ/mol)**

radical: anion, electron affinity (kJ/mol)
- COC=NCC[NH]: COC=NCC[NH-], 90.8
- COC(=O)[CH]N=CN: COC(=O)[CH-]N=CN, 143.0
- COC(=O)C=NC[NH]: COC(=O)C=NC[NH-], 148.3
- COCC=N[CH]S(C)=O: COCC=N[CH-]S(C)=O, 190.2
- [CH2]S(=O)CN=CCOC: [CH2-]S(=O)CN=CCOC, 196.5
- COCC=N[CH]C#N: COCC=N[CH-]C#N, 199.7
- COCC=N[CH]C(C)=O: COCC=N[CH-]C(C)=O, 201.0
- [CH2]C(=O)CN=CCOC: [CH2-]C(=O)CN=CCOC, 212.8
- COCC=NCC[O]: COCC=NCC[O-], 220.8
- COC(=O)CN=C[NH]: COC(=O)CN=C[NH-], 225.1